**Bond strengths (calculated, isolated molecules, 298.15 K, ±0.02 eV)**

CCOCS(C)(=O)=O:

| bond | radicals formed | bond dissociation enthalpy (eV) |
| --- | --- | --- |
| C-S | [CH2]OCC + C[S](=O)=O | 2.915 |
| C-S | CCOC[S](=O)=O + methyl radical ([CH3]) | 3.076 |
| C-O | CC[O] + [CH2]S(C)(=O)=O | 3.784 |
| C-O | ethyl radical ([CH2]C) + CS(=O)(=O)C[O] | 3.851 |
| C-C | methyl radical ([CH3]) + [CH2]OCS(C)(=O)=O | 3.880 |
| C-H | CCO[CH]S(C)(=O)=O + hydrogen atom ([H]) | 4.173 |
| C-H | C[CH]OCS(C)(=O)=O + hydrogen atom ([H]) | 4.185 |
| C-H | [CH2]COCS(C)(=O)=O + hydrogen atom ([H]) | 4.449 |
| C-H | [CH2]S(=O)(=O)COCC + hydrogen atom ([H]) | 4.540 |

CCOCSC:

| bond | radicals formed | bond dissociation enthalpy (eV) |
| --- | --- | --- |
| C-S | [CH2]OCC + C[S] | 3.081 |
| C-S | CCOC[S] + methyl radical ([CH3]) | 3.212 |
| C-O | CC[O] + [CH2]SC | 3.444 |
| C-O | ethyl radical ([CH2]C) + CSC[O] | 3.686 |
| C-C | methyl radical ([CH3]) + [CH2]OCSC | 3.817 |
| C-H | CCO[CH]SC + hydrogen atom ([H]) | 4.046 |
| C-H | [CH2]SCOCC + hydrogen atom ([H]) | 4.098 |
| C-H | C[CH]OCSC + hydrogen atom ([H]) | 4.145 |
| C-H | [CH2]COCSC + hydrogen atom ([H]) | 4.450 |

CCOC[N+](=O)[O-]:

| bond | radicals formed | bond dissociation enthalpy (eV) |
| --- | --- | --- |
| C-N | [CH2]OCC + O=[N+][O-] | 2.557 |
| C-O | CC[O] + [CH2][N+](=O)[O-] | 3.780 |
| C-O | ethyl radical ([CH2]C) + [O]C[N+](=O)[O-] | 3.819 |
| C-C | methyl radical ([CH3]) + [CH2]OC[N+](=O)[O-] | 3.922 |
| C-H | CCO[CH][N+](=O)[O-] + hydrogen atom ([H]) | 4.058 |
| C-H | C[CH]OC[N+](=O)[O-] + hydrogen atom ([H]) | 4.232 |
| C-H | [CH2]COC[N+](=O)[O-] + hydrogen atom ([H]) | 4.462 |

CN(C)COCBr:

| bond | radicals formed | bond dissociation enthalpy (eV) |
| --- | --- | --- |
| C-Br | [CH2]OCN(C)C + bromine atom ([Br]) | 3.008 |
| C-N | methyl radical ([CH3]) + C[N]COCBr | 3.461 |
| C-O | [CH2]N(C)C + [O]CBr | 3.573 |
| C-N | C[N]C + [CH2]OCBr | 3.591 |
| C-O | CN(C)C[O] + [CH2]Br | 3.771 |
| C-H | [CH2]N(C)COCBr + hydrogen atom ([H]) | 4.033 |
| C-H | CN(C)CO[CH]Br + hydrogen atom ([H]) | 4.187 |
| C-H | CN(C)[CH]OCBr + hydrogen atom ([H]) | 4.198 |

CN(C)COCC#N:

| bond | radicals formed | bond dissociation enthalpy (eV) |
| --- | --- | --- |
| C-O | CN(C)C[O] + [CH2]C#N | 3.268 |
| C-N | methyl radical ([CH3]) + C[N]COCC#N | 3.461 |
| C-N | C[N]C + [CH2]OCC#N | 3.592 |
| C-O | [CH2]N(C)C + N#CC[O] | 3.676 |
| C-H | CN(C)CO[CH]C#N + hydrogen atom ([H]) | 3.803 |
| C-H | CN(C)[CH]OCC#N + hydrogen atom ([H]) | 4.106 |
| C-H | [CH2]N(C)COCC#N + hydrogen atom ([H]) | 4.195 |
| C-C | [CH2]OCN(C)C + [C]#N | 4.951 |

CN(C)COCC(=O)O:

| bond | radicals formed | bond dissociation enthalpy (eV) |
| --- | --- | --- |
| C-O | CN(C)C[O] + [CH2]C(=O)O | 3.498 |
| C-N | methyl radical ([CH3]) + C[N]COCC(=O)O | 3.522 |
| C-N | C[N]C + [CH2]OCC(=O)O | 3.625 |
| C-O | [CH2]N(C)C + [O]CC(=O)O | 3.665 |
| C-H | CN(C)CO[CH]C(=O)O + hydrogen atom ([H]) | 3.833 |
| C-C | [CH2]OCN(C)C + O=[C]O | 3.844 |
| C-H | [CH2]N(C)COCC(=O)O + hydrogen atom ([H]) | 4.135 |
| C-H | CN(C)[CH]OCC(=O)O + hydrogen atom ([H]) | 4.151 |
| O-H | CN(C)COCC([O])=O + hydrogen atom ([H]) | 4.637 |
| C-O | CN(C)COC[C]=O + hydroxyl radical ([OH]) | 4.771 |

CN(C)COCC(N)=O:

| bond | radicals formed | bond dissociation enthalpy (eV) |
| --- | --- | --- |
| C-N | methyl radical ([CH3]) + C[N]COCC(N)=O | 3.473 |
| C-N | C[N]C + [CH2]OCC(N)=O | 3.524 |
| C-O | [CH2]N(C)C + NC(=O)C[O] | 3.530 |
| C-O | CN(C)C[O] + [CH2]C(N)=O | 3.581 |
| C-C | [CH2]OCN(C)C + N[C]=O | 3.668 |
| C-H | CN(C)CO[CH]C(N)=O + hydrogen atom ([H]) | 3.837 |
| C-H | [CH2]N(C)COCC(N)=O + hydrogen atom ([H]) | 4.032 |
| C-H | CN(C)[CH]OCC(N)=O + hydrogen atom ([H]) | 4.075 |
| C-N | CN(C)COC[C]=O + amino radical ([NH2]) | 4.368 |
| N-H | CN(C)COCC([NH])=O + hydrogen atom ([H]) | 5.012 |

CN(C)COCC1CO1:

| bond | radicals formed | bond dissociation enthalpy (eV) |
| --- | --- | --- |
| C-N | methyl radical ([CH3]) + C[N]COCC1CO1 | 3.449 |
| C-N | C[N]C + [CH2]OCC1CO1 | 3.497 |
| C-O | [CH2]N(C)C + [O]CC1CO1 | 3.560 |
| C-O | CN(C)C[O] + [CH2]C1CO1 | 3.563 |
| C-C | [CH2]OCN(C)C + [CH]1CO1 | 3.991 |
| C-H | [CH2]N(C)COCC1CO1 + hydrogen atom ([H]) | 4.004 |
| C-H | CN(C)CO[CH]C1CO1 + hydrogen atom ([H]) | 4.022 |
| C-H | CN(C)[CH]OCC1CO1 + hydrogen atom ([H]) | 4.080 |
| C-H | CN(C)COC[C]1CO1 + hydrogen atom ([H]) | 4.449 |
| C-H | CN(C)COCC1[CH]O1 + hydrogen atom ([H]) | 4.492 |